Isomers of C7H7N5O3 (computed, gas phase, 298.15 K, ±0.2 kcal/mol):

isomer: relative enthalpy (kcal/mol)
- O/N=C\C#C[C@](O)(/C=N/O)c1ncn[nH]1: 0.0
- O/N=C\[C@](O)(C#C/C=N/O)c1ncn[nH]1: 1.9
- O/N=C\C#C[C@](O)(/C=N\O)c1ncn[nH]1: 0.6
- O/N=C/C#C[C@](O)(/C=N/O)c1ncn[nH]1: 1.0